# Calculated conformers (gas phase, atoms numbered as in the SMILES, hydrogens last, ±0.4 kJ/mol)

## CC(=O)N/C=C\[C@@H](O)S(C)(=O)=O

| conformer | shape | ΔE (kJ/mol) |
| --- | --- | --- |
| 1 | C1-C2-N4-C5 -171°; C2-N4-C5-C6 -173°; C5-C6-C7-O8 164°; C6-C7-O8-H20 175°; C6-C7-S9-C10 -49°; hydrogen bond N4-H···O12 2.00 Å | 0.00 |
| 2 | C1-C2-N4-C5 -175°; C2-N4-C5-C6 -179°; C5-C6-C7-O8 -14°; C6-C7-O8-H20 169°; C6-C7-S9-C10 -52°; hydrogen bond N4-H···O8 2.02 Å; hydrogen bond O8-H···O12 2.23 Å | 4.97 |
| 3 | C1-C2-N4-C5 -172°; C2-N4-C5-C6 -170°; C5-C6-C7-O8 160°; C6-C7-O8-H20 56°; C6-C7-S9-C10 180°; hydrogen bond N4-H···O12 1.99 Å | 9.27 |
| 4 | C1-C2-N4-C5 5°; C2-N4-C5-C6 -167°; C5-C6-C7-O8 161°; C6-C7-O8-H20 174°; C6-C7-S9-C10 -49°; hydrogen bond N4-H···O11 2.08 Å | 14.75 |
| 5 | C1-C2-N4-C5 -180°; C2-N4-C5-C6 178°; C5-C6-C7-O8 31°; C6-C7-O8-H20 70°; C6-C7-S9-C10 167°; hydrogen bond N4-H···O8 2.10 Å; hydrogen bond O8-H···O11 2.29 Å | 15.44 |

## CC(=O)N/C=C/[C@@H](O)c1ccc(F)cc1

| conformer | shape | ΔE (kJ/mol) |
| --- | --- | --- |
| 1 | C1-C2-N4-C5 -179°; C2-N4-C5-C6 -179°; C5-C6-C7-O8 118°; C6-C7-O8-H23 -50°; C6-C7-C9-C10 83° | 0.00 |
| 2 | C1-C2-N4-C5 179°; C2-N4-C5-C6 -179°; C5-C6-C7-O8 120°; C6-C7-O8-H23 173°; C6-C7-C9-C10 -78° | 2.95 |
| 3 | C1-C2-N4-C5 179°; C2-N4-C5-C6 180°; C5-C6-C7-O8 -3°; C6-C7-O8-H23 173°; C6-C7-C9-C10 114° | 4.46 |
| 4 | C1-C2-N4-C5 -179°; C2-N4-C5-C6 176°; C5-C6-C7-O8 0°; C6-C7-O8-H23 80°; C6-C7-C9-C10 144° | 6.56 |
| 5 | C1-C2-N4-C5 0°; C2-N4-C5-C6 180°; C5-C6-C7-O8 117°; C6-C7-O8-H23 -48°; C6-C7-C9-C10 -110° | 7.08 |

## CC(=O)O[C@@H](O)/C=C/B(O)O

| conformer | shape | ΔE (kJ/mol) |
| --- | --- | --- |
| 1 | C1-C2-O4-C5 178°; C2-O4-C5-O6 66°; O4-C5-O6-H16 -71°; O4-C5-C7-C8 -131°; C7-C8-B9-O10 4°; hydrogen bond O6-H···O3 2.14 Å | 0.00 |
| 2 | C1-C2-O4-C5 178°; C2-O4-C5-O6 66°; O4-C5-O6-H16 -70°; O4-C5-C7-C8 110°; C7-C8-B9-O10 -15°; hydrogen bond O6-H···O3 2.14 Å | 3.43 |
| 3 | C1-C2-O4-C5 178°; C2-O4-C5-O6 66°; O4-C5-O6-H16 -71°; O4-C5-C7-C8 115°; C7-C8-B9-O10 -177°; hydrogen bond O6-H···O3 2.14 Å | 3.78 |